**Tautomers, calculated (isolated molecules, 298.15 K, machine-learned potential, ±0.5 kcal/mol)**

tautomer A: tautomer B | ΔH (A to B) (kcal/mol) | ΔG (A to B) (kcal/mol)
- C=CC(NC=CSC)=C(O)OC: C=CC(NC=CSC)C(=O)OC | -19.2 | -19.2
- C=CC(N=CC=[N+]([O-])O)P(C)C: C=CC(NC=C[N+](=O)[O-])P(C)C | -12.5 | -11.7
- C=CC(NC=C=[N+]([O-])O)P(C)C: C=CC(NC=C[N+](=O)[O-])P(C)C | -47.5 | -46.2
- C=CC(N=CC[N+](=O)[O-])P(C)C: C=CC(NC=C[N+](=O)[O-])P(C)C | -5.3 | -4.5
- C=CC(NC=C[SiH3])=[N+]([O-])O: C=CC(NC=C[SiH3])[N+](=O)[O-] | -7.7 | -8.0
- C=CC(N=CCc1ccc(Cl)cc1)c1cccs1: C=CC(NC=Cc1ccc(Cl)cc1)c1cccs1 | 0.6 | 0.6
- C=CC(N=CCc1ccc(OC)cc1)C(C)C: C=CC(NC=Cc1ccc(OC)cc1)C(C)C | 1.8 | 2.3
- C=CC(O)N=CCC1CC1: C=CC(O)NC=CC1CC1 | 1.1 | 1.7
- C=CC(S)N=CCCO: C=CC(S)NC=CCO | 6.1 | 5.4
- C=CC(S)N=CCc1ccco1: C=CC(S)NC=Cc1ccco1 | -2.4 | -1.8